**Electron affinities of radicals, computed (isolated molecules, 298.15 K, ±0.02 eV)**

radical: anion, electron affinity (eV)
C[C](CCC(C)C)C(N)=O: C[C-](CCC(C)C)C(N)=O, 1.374
CC(C)CCC(C)C([NH])=O: CC(C)CCC(C)C([NH-])=O, 2.911
C=Cc1nc([N]C(C)=O)cc([N+](=O)[O-])n1: C=Cc1nc([N-]C(C)=O)cc([N+](=O)[O-])n1, 3.956
[CH2]C(=O)Nc1cc([N+](=O)[O-])nc(C=C)n1: C=Cc1nc(NC([CH2-])=O)cc([N+](=O)[O-])n1, 2.715
CSCC(CCC[NH])SC: CSCC(CCC[NH-])SC, 1.291
C=CCN=C(C[CH]C#N)OC: C=CCN=C(C[CH-]C#N)OC, 1.766
O=C1[N]CC1C(F)(F)F: O=C1[N-]CC1C(F)(F)F, 3.283
O=C1NC[C]1C(F)(F)F: O=C1NC[C-]1C(F)(F)F, 2.645